# Calculated acidities of O=CCCCC(F)(F)F (gas phase, 298.15 K, ±2 kJ/mol)

| ion formed | atom | deprotonation enthalpy (kJ/mol) |
| --- | --- | --- |
| O=C[CH-]CCC(F)(F)F | C | 1486.0 |